# Heats of reaction, computed (isolated molecules, 298.15 K, from a machine-learned potential, ±4 kJ/mol)

reaction: type, heat of reaction (kJ/mol)
CN(C)c1ccc2nc(CN)[nH]c2c1 + ClCl (chlorine) → CN(C)c1ccc2nc(CN)[nH]c2c1Cl + Cl (hydrogen chloride): chlorination of the aromatic ring, -120
CN(C)c1ccc2nc(CN)[nH]c2c1 + O[N+](=O)[O-] (nitric acid) → CN(C)c1cc([N+](=O)[O-])c2nc(CN)[nH]c2c1 + O (water): nitration of the aromatic ring with nitric acid, -114
CN(C)c1ccc2nc(CN)[nH]c2c1 + ClCl (chlorine) → CN(C)c1cc2[nH]c(CN)nc2cc1Cl + Cl (hydrogen chloride): chlorination of the aromatic ring, -115
CN(C)c1ccc2nc(CN)[nH]c2c1 + O[N+](=O)[O-] (nitric acid) → CN(C)c1cc2[nH]c(CN)nc2cc1[N+](=O)[O-] + O (water): nitration of the aromatic ring with nitric acid, -108
CN(C)c1ccc2nc(CN)[nH]c2c1 + C (methane) → CN (methylamine) + Cc1nc2ccc(N(C)C)cc2[nH]1: exchange of groups with methane, 23
CN(C)c1ccc2nc(CN)[nH]c2c1 + ClCl (chlorine) → CN(CCl)c1ccc2nc(CN)[nH]c2c1 + Cl (hydrogen chloride): chlorination of a saturated carbon, -142
CN(C)c1ccc2nc(CN)[nH]c2c1 + ClCl (chlorine) → CN(C)c1ccc2nc(C(N)Cl)[nH]c2c1 + Cl (hydrogen chloride): chlorination of a saturated carbon, -134